Relaxed molecules: computed positions (Å); atoms in the order of the SMILES, hydrogens last

CN(/C=C/CCl)Cc1ccc(Cl)cc1

atom  x (Å)   y (Å)   z (Å)
C1    -0.139  1.948   0.901
N2    -1.158  0.997   0.520
C3    -1.440  -0.022  1.400
C4    -0.953  -0.177  2.644
C5    -1.408  -1.296  3.497
Cl6   -0.123  -2.567  3.673
C7    -1.254  0.707   -0.899
C8    0.021   0.160   -1.505
C9    0.543   0.715   -2.669
C10   1.716   0.228   -3.236
C11   2.375   -0.823  -2.617
Cl12  3.845   -1.430  -3.302
C13   1.880   -1.391  -1.450
C14   0.704   -0.898  -0.901
H15   -0.406  2.408   1.851
H16   0.849   1.483   1.002
H17   -0.080  2.724   0.141
H18   -2.163  -0.737  1.022
H19   -0.196  0.483   3.042
H20   -1.632  -0.993  4.515
H21   -2.270  -1.803  3.073
H22   -1.529  1.623   -1.424
H23   -2.071  -0.004  -1.035
H24   0.030   1.543   -3.143
H25   2.121   0.661   -4.139
H26   2.411   -2.206  -0.980
H27   0.328   -1.334  0.015

Bonds of each atom but hydrogen, with their lengths:
C1: N2 1.445, H15 1.089, H16 1.097, H17 1.088
N2: C1 1.445, C3 1.376, C7 1.452
C3: N2 1.376, C4 1.345, H18 1.085
C4: C3 1.345, C5 1.479, H19 1.080
C5: C4 1.479, Cl6 1.816, H20 1.085, H21 1.086
Cl6: C5 1.816
C7: N2 1.452, C8 1.514, H22 1.091, H23 1.092
C8: C7 1.514, C9 1.391, C14 1.397
C9: C8 1.391, C10 1.391, H24 1.083
C10: C9 1.391, C11 1.386, H25 1.080
C11: C10 1.386, Cl12 1.732, C13 1.389
Cl12: C11 1.732
C13: C11 1.389, C14 1.388, H26 1.080
C14: C8 1.397, C13 1.388, H27 1.082

Double bond: C3=C4
Aromatic bonds: C8:C9, C8:C14, C9:C10, C10:C11, C11:C13, C13:C14

CO/C(CC1CC1)=N/CC1CC1

atom  x (Å)   y (Å)   z (Å)
C1    1.688   2.284   0.068
O2    1.621   1.131   -0.764
C3    0.469   0.429   -0.693
C4    0.551   -0.811  -1.540
C5    1.154   -1.961  -0.765
C6    1.898   -3.030  -1.512
C7    2.646   -2.051  -0.647
N8    -0.483  0.822   0.043
C9    -1.701  0.030   0.087
C10   -2.657  0.565   1.125
C11   -2.137  1.143   2.407
C12   -2.759  2.040   1.370
H13   2.669   2.711   -0.107
H14   0.906   2.994   -0.196
H15   1.567   2.008   1.114
H16   1.180   -0.595  -2.404
H17   -0.442  -1.076  -1.901
H18   0.584   -2.284  0.095
H19   1.809   -4.049  -1.167
H20   1.980   -2.918  -2.584
H21   3.221   -1.281  -1.139
H22   3.064   -2.412  0.279
H23   -1.482  -1.019  0.317
H24   -2.196  0.048   -0.891
H25   -3.580  0.005   1.194
H26   -2.690  0.950   3.313
H27   -1.065  1.202   2.514
H28   -3.735  2.455   1.572
H29   -2.083  2.672   0.813

Bonds of each atom but hydrogen, with their lengths:
C1: O2 1.423, H13 1.084, H14 1.089, H15 1.089
O2: C1 1.423, C3 1.351
C3: O2 1.351, C4 1.504, N8 1.266
C4: C3 1.504, C5 1.512, H16 1.090, H17 1.089
C5: C4 1.512, C6 1.501, C7 1.499, H18 1.081
C6: C5 1.501, C7 1.505, H19 1.079, H20 1.081
C7: C5 1.499, C6 1.505, H21 1.080, H22 1.078
N8: C3 1.266, C9 1.454
C9: N8 1.454, C10 1.509, H23 1.096, H24 1.096
C10: C9 1.509, C11 1.499, C12 1.499, H25 1.082
C11: C10 1.499, C12 1.506, H26 1.079, H27 1.079
C12: C10 1.499, C11 1.506, H28 1.080, H29 1.080

Double bond: C3=N8

CC(=O)N/C=[N+](\C)[O-]

atom  x (Å)   y (Å)   z (Å)
C1    0.508   -2.066  -1.432
C2    0.652   -0.812  -0.608
O3    1.524   -0.658  0.218
N4    -0.299  0.158   -0.862
C5    -0.219  1.465   -0.368
N6    -0.291  1.740   0.907
C7    -0.524  0.695   1.912
O8    -0.138  2.917   1.360
H9    0.773   -2.920  -0.817
H10   -0.499  -2.195  -1.828
H11   1.208   -2.015  -2.264
H12   -0.914  0.002   -1.642
H13   -0.059  2.303   -1.027
H14   0.439   0.364   2.286
H15   -1.103  1.168   2.697
H16   -1.056  -0.141  1.468

Bonds of each atom but hydrogen, with their lengths:
C1: C2 1.507, H9 1.085, H10 1.090, H11 1.088
C2: C1 1.507, O3 1.211, N4 1.382
O3: C2 1.211
N4: C2 1.382, C5 1.400, H12 1.005
C5: N4 1.400, N6 1.306, H13 1.078
N6: C5 1.306, C7 1.468, O8 1.270
C7: N6 1.468, H14 1.085, H15 1.084, H16 1.086
O8: N6 1.270

Double bonds: C2=O3, C5=N6

CC#CCC(=O)C(=O)CC(=O)O

atom  x (Å)   y (Å)   z (Å)
C1    2.097   3.866   -1.051
C2    1.280   2.662   -1.172
C3    0.609   1.666   -1.264
C4    -0.192  0.456   -1.355
C5    0.125   -0.558  -0.283
O6    0.913   -0.411  0.617
C7    -0.615  -1.896  -0.407
O8    -1.053  -2.263  -1.470
C9    -0.702  -2.710  0.860
C10   -1.512  -1.953  1.876
O11   -2.121  -0.941  1.642
O12   -1.497  -2.547  3.078
H13   2.813   3.930   -1.868
H14   1.474   4.758   -1.073
H15   2.648   3.857   -0.114
H16   -0.078  -0.037  -2.322
H17   -1.260  0.679   -1.268
H18   0.293   -2.889  1.268
H19   -1.179  -3.664  0.647
H20   -2.045  -2.006  3.661

Bonds of each atom but hydrogen, with their lengths:
C1: C2 1.460, H13 1.088, H14 1.088, H15 1.087
C2: C1 1.460, C3 1.204
C3: C2 1.204, C4 1.454
C4: C3 1.454, C5 1.509, H16 1.091, H17 1.094
C5: C4 1.509, O6 1.205, C7 1.534
O6: C5 1.205
C7: C5 1.534, O8 1.207, C9 1.508
O8: C7 1.207
C9: C7 1.508, C10 1.504, H18 1.090, H19 1.088
C10: C9 1.504, O11 1.204, O12 1.341
O11: C10 1.204
O12: C10 1.341, H20 0.966

Double bonds: C5=O6, C7=O8, C10=O11
Triple bond: C2#C3

C#C[C@@H]1CO[C@H](P(C)(C)=O)C1

atom  x (Å)   y (Å)   z (Å)
C1    0.145   -4.303  0.212
C2    -0.344  -3.208  0.322
C3    -0.914  -1.872  0.426
C4    -1.096  -1.180  -0.922
O5    -1.233  0.203   -0.614
C6    -0.590  0.472   0.644
P7    0.669   1.779   0.443
C8    1.705   1.212   -0.916
C9    -0.260  3.161   -0.235
O10   1.390   2.063   1.699
C11   -0.019  -0.854  1.147
H12   0.572   -5.271  0.125
H13   -1.881  -1.923  0.930
H14   -0.218  -1.353  -1.551
H15   -1.988  -1.499  -1.458
H16   -1.344  0.853   1.338
H17   2.373   2.025   -1.196
H18   2.311   0.368   -0.590
H19   1.099   0.927   -1.775
H20   -0.937  3.536   0.530
H21   0.431   3.955   -0.511
H22   -0.832  2.845   -1.106
H23   -0.056  -0.936  2.229
H24   1.014   -0.997  0.831

Bonds of each atom but hydrogen, with their lengths:
C1: C2 1.204, H12 1.062
C2: C1 1.204, C3 1.456
C3: C2 1.456, C4 1.526, C11 1.535, H13 1.092
C4: C3 1.526, O5 1.423, H14 1.094, H15 1.088
O5: C4 1.423, C6 1.438
C6: O5 1.438, P7 1.826, C11 1.529, H16 1.093
P7: C6 1.826, C8 1.800, C9 1.798, O10 1.476
C8: P7 1.800, H17 1.089, H18 1.089, H19 1.089
C9: P7 1.798, H20 1.088, H21 1.088, H22 1.089
O10: P7 1.476
C11: C3 1.535, C6 1.529, H23 1.086, H24 1.090

Double bond: P7=O10
Triple bond: C1#C2

C#CC/C=C\N[C@@H](C#CC)C=C

atom  x (Å)   y (Å)   z (Å)
C1    0.529   3.067   0.874
C2    -0.346  2.967   0.050
C3    -1.402  2.788   -0.953
C4    -2.346  1.655   -0.636
C5    -1.944  0.389   -0.451
N6    -0.640  -0.064  -0.534
C7    -0.329  -1.357  0.047
C8    0.968   -1.832  -0.452
C9    2.051   -2.212  -0.821
C10   3.358   -2.668  -1.283
C11   -0.333  -1.399  1.562
C12   -0.559  -0.349  2.346
H13   1.296   3.170   1.600
H14   -1.960  3.719   -1.040
H15   -0.922  2.620   -1.922
H16   -3.402  1.866   -0.589
H17   -2.676  -0.385  -0.258
H18   0.073   0.633   -0.371
H19   -1.096  -2.051  -0.310
H20   3.327   -2.925  -2.341
H21   4.106   -1.891  -1.143
H22   3.676   -3.549  -0.728
H23   -0.123  -2.372  1.992
H24   -0.541  -0.453  3.421
H25   -0.766  0.632   1.940

Bonds of each atom but hydrogen, with their lengths:
C1: C2 1.206, H13 1.061
C2: C1 1.206, C3 1.467
C3: C2 1.467, C4 1.508, H14 1.089, H15 1.094
C4: C3 1.508, C5 1.341, H16 1.078
C5: C4 1.341, N6 1.383, H17 1.083
N6: C5 1.383, C7 1.451, H18 1.010
C7: N6 1.451, C8 1.469, C11 1.516, H19 1.094
C8: C7 1.469, C9 1.206
C9: C8 1.206, C10 1.459
C10: C9 1.459, H20 1.089, H21 1.088, H22 1.089
C11: C7 1.516, C12 1.330, H23 1.084
C12: C11 1.330, H24 1.080, H25 1.082

Double bonds: C4=C5, C11=C12
Triple bonds: C1#C2, C8#C9